# Bond lengths and angles, computed (gas phase, atoms numbered as in the SMILES, hydrogens last)

## C=Cc1nncc(C=O)n1

| bond | length (Å) |
| --- | --- |
| C1=C2 | 1.334 |
| C2-C3 | 1.464 |
| C3:N4 | 1.339 |
| N4:N5 | 1.331 |
| N5:C6 | 1.325 |
| C6:C7 | 1.397 |
| C7-C8 | 1.494 |
| C8=O9 | 1.206 |
| C7:N10 | 1.318 |
| N10:C3 | 1.346 |
| C1-H11 | 1.079 |
| C1-H12 | 1.080 |
| C2-H13 | 1.081 |
| C6-H14 | 1.080 |
| C8-H15 | 1.101 |

| angle | value (degrees) |
| --- | --- |
| C1-C2-C3 | 123.2 |
| C2-C3-N4 | 115.6 |
| C2-C3-N10 | 119.2 |
| N4-C3-N10 | 125.2 |
| C3-N4-N5 | 119.2 |
| N4-N5-C6 | 118.4 |
| N5-C6-C7 | 120.9 |
| C6-C7-C8 | 121.9 |
| C6-C7-N10 | 121.3 |
| C8-C7-N10 | 116.8 |
| C7-C8-O9 | 122.7 |
| C7-N10-C3 | 115.0 |

## C=Cc1nncc(Oc2nnn[nH]2)c1C(C)=O

| bond | length (Å) |
| --- | --- |
| C1=C2 | 1.335 |
| C2-C3 | 1.472 |
| C3:N4 | 1.340 |
| N4:N5 | 1.323 |
| N5:C6 | 1.329 |
| C6:C7 | 1.386 |
| C7-O8 | 1.384 |
| O8-C9 | 1.333 |
| C9:N10 | 1.304 |
| N10:N11 | 1.368 |
| N11:N12 | 1.284 |
| N12:N13 | 1.352 |
| C7:C14 | 1.380 |
| C14-C15 | 1.507 |
| C15-C16 | 1.505 |
| C15=O17 | 1.212 |
| C14:C3 | 1.408 |
| N13:C9 | 1.334 |
| C1-H18 | 1.080 |
| C1-H19 | 1.080 |
| C2-H20 | 1.081 |
| C6-H21 | 1.080 |
| N13-H22 | 1.004 |
| C16-H23 | 1.086 |
| C16-H24 | 1.088 |
| C16-H25 | 1.089 |

| angle | value (degrees) |
| --- | --- |
| C1-C2-C3 | 123.3 |
| C2-C3-N4 | 115.9 |
| C2-C3-C14 | 121.2 |
| N4-C3-C14 | 122.9 |
| C3-N4-N5 | 120.6 |
| N4-N5-C6 | 119.5 |
| N5-C6-C7 | 122.5 |
| C6-C7-O8 | 116.3 |
| C6-C7-C14 | 119.3 |
| O8-C7-C14 | 124.3 |
| C7-O8-C9 | 117.6 |
| O8-C9-N10 | 128.8 |
| O8-C9-N13 | 121.2 |
| N10-C9-N13 | 110.0 |

## C=Cc1nncc2c(SC[C@H]3N[C@@H]3C(=O)OC)ccnc12

| bond | length (Å) |
| --- | --- |
| C1=C2 | 1.336 |
| C2-C3 | 1.470 |
| C3:N4 | 1.317 |
| N4:N5 | 1.356 |
| N5:C6 | 1.310 |
| C6:C7 | 1.418 |
| C7:C8 | 1.420 |
| C8-S9 | 1.774 |
| S9-C10 | 1.820 |
| C10-C11 | 1.499 |
| C11-N12 | 1.458 |
| N12-C13 | 1.468 |
| C13-C14 | 1.488 |
| C14=O15 | 1.208 |
| C14-O16 | 1.330 |
| O16-C17 | 1.440 |
| C8:C18 | 1.374 |
| C18:C19 | 1.412 |
| C19:N20 | 1.315 |
| N20:C21 | 1.357 |
| C21:C3 | 1.435 |
| C21:C7 | 1.403 |
| C13-C11 | 1.485 |
| C1-H22 | 1.080 |
| C1-H23 | 1.080 |
| C2-H24 | 1.079 |
| C6-H25 | 1.082 |
| C10-H26 | 1.090 |
| C10-H27 | 1.089 |
| C11-H28 | 1.084 |
| N12-H29 | 1.017 |
| C13-H30 | 1.080 |
| C17-H31 | 1.083 |
| C17-H32 | 1.086 |
| C17-H33 | 1.086 |
| C18-H34 | 1.081 |
| C19-H35 | 1.083 |

| angle | value (degrees) |
| --- | --- |
| C1-C2-C3 | 123.0 |
| C2-C3-N4 | 118.0 |
| C2-C3-C21 | 119.9 |
| N4-C3-C21 | 122.1 |
| C3-N4-N5 | 120.9 |
| N4-N5-C6 | 119.9 |
| N5-C6-C7 | 123.7 |
| C6-C7-C8 | 125.0 |
| C6-C7-C21 | 116.5 |
| C8-C7-C21 | 118.5 |
| C7-C8-S9 | 121.8 |
| C7-C8-C18 | 117.4 |
| S9-C8-C18 | 120.8 |
| C8-S9-C10 | 99.1 |